Calculated deprotonation enthalpies (isolated molecules, 298.15 K, from a machine-learned potential, ±0.02 eV)

CCc1cc(C)oc1CO

ion formed	atom	deprotonation enthalpy (eV)
CCc1cc(C)oc1C[O-]	O	16.065

CCc1cc(CO)oc1S

ion formed	atom	deprotonation enthalpy (eV)
CCc1cc(CO)oc1[S-]	S	14.401
CCc1cc(C[O-])oc1S	O	15.903